Computed reaction energies (isolated molecules, 298.15 K, ±3 kJ/mol)

reaction: type; heat of reaction (kJ/mol); ΔG (kJ/mol)
NC(=O)C1CCN(C(F)(F)F)CC1 + ClCl = NC(=O)C1CCN(C(F)(F)F)CC1Cl + Cl: chlorination of a saturated carbon; -129; -124
NC(=O)C1CCN(C(F)(F)F)CC1 + C = CC1CCN(C(F)(F)F)CC1 + NC=O: exchange of groups with methane; 29; 22
NC(=O)C1CCN(C(F)(F)F)CC1 + ClCl = NC(=O)C1CCN(C(F)(F)F)C(Cl)C1 + Cl: chlorination of a saturated carbon; -136; -132
NC(=O)C1CCN(C(F)(F)F)CC1 + O = N + O=C(O)C1CCN(C(F)(F)F)CC1: hydrolysis of the C(=O)-N bond; 2; 5
CS(=O)(=O)c1cccc(C(=O)OCBr)c1 + Cl = CS(=O)(=O)c1cccc(C(=O)OCCl)c1 + Br: exchange of bromine for chlorine; 6; 5
CS(=O)(=O)c1cccc(C(=O)OCBr)c1 + O[N+](=O)[O-] = CS(=O)(=O)c1cc(C(=O)OCBr)ccc1[N+](=O)[O-] + O: nitration of the aromatic ring with nitric acid; -90; -83
CS(=O)(=O)c1cccc(C(=O)OCBr)c1 + ClCl = CS(=O)(=O)c1cccc(C(=O)OC(Cl)Br)c1 + Cl: chlorination of a saturated carbon; -102; -99
CS(=O)(=O)c1cccc(C(=O)OCBr)c1 + N = CS(=O)(=O)c1cccc(C(=O)OCN)c1 + Br: exchange of bromine for amino; -13; -13
CS(=O)(=O)c1cccc(C(=O)OCBr)c1 + O[N+](=O)[O-] = CS(=O)(=O)c1ccc([N+](=O)[O-])c(C(=O)OCBr)c1 + O: nitration of the aromatic ring with nitric acid; -87; -81
CS(=O)(=O)c1cccc(C(=O)OCBr)c1 + ClCl = CS(=O)(=O)c1ccc(Cl)c(C(=O)OCBr)c1 + Cl: chlorination of the aromatic ring; -97; -94
CS(=O)(=O)c1cccc(C(=O)OCBr)c1 + C = Cc1cccc(S(C)(=O)=O)c1 + O=COCBr: exchange of groups with methane; 46; 30
CS(=O)(=O)c1cccc(C(=O)OCBr)c1 + ClCl = CS(=O)(=O)c1cc(C(=O)OCBr)ccc1Cl + Cl: chlorination of the aromatic ring; -106; -102
CP(C)c1cccc(C=Cc2csnn2)c1 + O = CP(C)c1cccc(CC(O)c2csnn2)c1: addition of water to the C=C bond; -27; 25
CP(C)c1cccc(C=Cc2csnn2)c1 + BrBr = CP(C)c1cccc(C(Br)C(Br)c2csnn2)c1: addition of bromine to the C=C bond; -90; -37
CP(C)c1cccc(C=Cc2csnn2)c1 + O[N+](=O)[O-] = CP(C)c1cc(C=Cc2csnn2)ccc1[N+](=O)[O-] + O: nitration of the aromatic ring with nitric acid; -118; -108
CP(C)c1cccc(C=Cc2csnn2)c1 + Br = CP(C)c1cccc(CC(Br)c2csnn2)c1: addition of hydrogen bromide to the C=C bond; -51; -2
CP(C)c1cccc(C=Cc2csnn2)c1 + ClCl = CP(CCl)c1cccc(C=Cc2csnn2)c1 + Cl: chlorination of a saturated carbon; -108; -105
CP(C)c1cccc(C=Cc2csnn2)c1 + ClCl = CP(C)c1ccc(Cl)c(C=Cc2csnn2)c1 + Cl: chlorination of the aromatic ring; -119; -116
CP(C)c1cccc(C=Cc2csnn2)c1 + C=CC=C = CP(C)c1cccc(C2CC=CCC2c2csnn2)c1: Diels-Alder reaction with 1,3-butadiene; -156; -90
CP(C)c1cccc(C=Cc2csnn2)c1 + C = C=Cc1csnn1 + Cc1cccc(P(C)C)c1: exchange of groups with methane; 34; 21
CCCOC(=O)NCC(C)C + O = CC(C)CNC(=O)O + CCCO: hydrolysis of the C(=O)-O bond; 17; 9
CCCOC(=O)NCC(C)C + C = CC + CCCNC(=O)OCCC: exchange of groups with methane; 20; 14
CCCOC(=O)NCC(C)C + ClCl = CCCOC(=O)NC(Cl)C(C)C + Cl: chlorination of a saturated carbon; -133; -129
CCCOC(=O)NCC(C)C + O = CC(C)CN + CCCOC(=O)O: hydrolysis of the C(=O)-N bond; 39; 33
CCCOC(=O)NCC(C)C + ClCl = CC(C)CNC(=O)OCC(C)Cl + Cl: chlorination of a saturated carbon; -131; -126
CCCOC(=O)NCC(C)C + C = CCC + CCCOC(=O)NCC: exchange of groups with methane; 20; 11
CSc1ccc(C=O)[nH]1 + ClCl = O=Cc1ccc(SCCl)[nH]1 + Cl: chlorination of a saturated carbon; -116; -113
CSc1ccc(C=O)[nH]1 + [H][H] = CSc1ccc(CO)[nH]1: hydrogenation of the C=O bond; -50; -18
CSc1ccc(C=O)[nH]1 + C = C=O + CSc1ccc(C)[nH]1: exchange of groups with methane; 72; 64
CSc1ccc(C=O)[nH]1 + C#N = CSc1ccc(C(O)C#N)[nH]1: addition of hydrogen cyanide to the carbonyl group; -26; 18
CSc1ccc(C=O)[nH]1 + CO = COC(O)c1ccc(SC)[nH]1: addition of methanol to the carbonyl group; -23; 28
CSc1ccc(C=O)[nH]1 + NO = CSc1ccc(C=NO)[nH]1 + O: oxime formation; -54; -49
CSc1ccc(C=O)[nH]1 + O = CSc1ccc(C(O)O)[nH]1: hydration of the carbonyl group; -2; 43
SCN1CCOC1 + ClCl = SCN1COC(Cl)C1 + Cl: chlorination of a saturated carbon; -136; -135
SCN1CCOC1 + ClCl = SC(Cl)N1CCOC1 + Cl: chlorination of a saturated carbon; -125; -124
NCC1CC(S)CCC1=O + [H][H] = NCC1CC(S)CCC1O: hydrogenation of the C=O bond; -68; -29
NCC1CC(S)CCC1=O + CO = COC1(O)CCC(S)CC1CN: addition of methanol to the carbonyl group; -51; 8
NCC1CC(S)CCC1=O + C#N = N#CC1(O)CCC(S)CC1CN: addition of hydrogen cyanide to the carbonyl group; -51; -1
NCC1CC(S)CCC1=O + CN = CN=C1CCC(S)CC1CN + O: imine formation with methylamine; -2; 3
NCC1CC(S)CCC1=O + C = CC1CC(S)CCC1=O + CN: exchange of groups with methane; 23; 13
NCC1CC(S)CCC1=O + O = NCC1CC(S)CCC1(O)O: hydration of the carbonyl group; -42; 9
NCC1CC(S)CCC1=O + ClCl = NCC1CC(S)CC(Cl)C1=O + Cl: chlorination of a saturated carbon; -115; -113
NCC1CC(S)CCC1=O + NO = NCC1CC(S)CCC1=NO + O: oxime formation; -44; -37
CC(C)CC=CCc1ccccc1 + ClCl = CC(C)C(Cl)C=CCc1ccccc1 + Cl: chlorination of a saturated carbon; -129; -126
CC(C)CC=CCc1ccccc1 + Br = CC(C)CC(Br)CCc1ccccc1: addition of hydrogen bromide to the C=C bond; -77; -28
CC(C)CC=CCc1ccccc1 + C = C=CCC(C)C + CCc1ccccc1: exchange of groups with methane; 22; 10
CC(C)CC=CCc1ccccc1 + Cl = CC(C)CC(Cl)CCc1ccccc1: addition of hydrogen chloride to the C=C bond; -70; -22
CC(C)CC=CCc1ccccc1 + C = C=CCc1ccccc1 + CCC(C)C: exchange of groups with methane; 25; 14
CC(C)CC=CCc1ccccc1 + ClCl = CC(C)CC=CCc1ccccc1Cl + Cl: chlorination of the aromatic ring; -126; -122
CC(C)CC=CCc1ccccc1 + O[N+](=O)[O-] = CC(C)CC=CCc1ccccc1[N+](=O)[O-] + O: nitration of the aromatic ring with nitric acid; -120; -110
CC(C)CC=CCc1ccccc1 + BrBr = CC(C)CC(Br)C(Br)Cc1ccccc1: addition of bromine to the C=C bond; -126; -75